Calculated positions (Å), relaxed positions (Å), forces (kJ/mol/Å, ±0.9) and work on the way back, half of force times distance (kJ/mol), distorted molecules. Atoms in the order of the SMILES, hydrogens last

C=C[C@@H](Br)CCF

atom x y z x0 y0 z0 Fx Fy Fz work
C1 0.660 -2.452 -0.707 0.603 -2.468 -0.716 -109.2 55.7 -89.2 3.1
C2 0.338 -1.183 -1.059 0.378 -1.199 -1.051 126.7 -122.4 63.8 3.8
C3 0.539 -0.080 -0.103 0.524 -0.070 -0.094 -50.3 26.6 81.5 0.9
Br4 1.997 1.079 -0.710 1.997 1.077 -0.729 10.2 -0.8 -6.4 0.1
C5 -0.724 0.743 0.035 -0.742 0.760 0.038 -5.9 145.5 9.5 1.3
C6 -0.656 1.846 1.111 -0.661 1.831 1.096 -6.0 -93.6 -65.4 1.2
F7 -0.459 1.224 2.337 -0.448 1.234 2.335 3.9 17.1 7.8 0.1
H8 0.917 -2.757 0.294 0.931 -2.733 0.280 23.8 28.0 11.9 0.4
H9 0.485 -3.254 -1.412 0.466 -3.268 -1.427 13.9 -1.3 -2.4 -0.1
H10 0.054 -0.901 -2.063 0.057 -0.940 -2.053 -11.6 -18.2 -6.9 0.3
H11 0.842 -0.433 0.895 0.856 -0.423 0.878 2.1 2.4 -51.8 0.5
H12 -0.981 1.216 -0.923 -0.985 1.221 -0.921 17.0 -6.3 13.4 0.0
H13 -1.562 0.108 0.277 -1.554 0.075 0.293 -17.3 -45.1 18.9 0.8
H14 0.161 2.533 0.929 0.166 2.513 0.914 15.6 5.1 6.2 -0.1
H15 -1.594 2.387 1.146 -1.593 2.390 1.157 -12.8 7.1 9.1 0.1

Sum of the work: 12.3 kJ/mol. Energy above the relaxed shape: 12.3 kJ/mol

C=CO[C@@H](/C=C/OC(F)(F)F)P(C)C

atom x y z x0 y0 z0 Fx Fy Fz work
C1 1.674 0.157 2.366 1.752 0.163 2.350 57.9 89.6 -7.5 2.6
C2 1.378 1.064 1.456 1.339 1.079 1.475 -153.0 184.9 -111.2 3.3
O3 0.760 0.891 0.157 0.832 0.879 0.227 186.7 -69.1 258.5 16.2
C4 0.886 -0.486 -0.262 0.884 -0.443 -0.296 206.1 129.6 -172.7 5.5
C5 -0.190 -1.312 0.196 -0.255 -1.293 0.173 -118.1 -214.8 -27.7 2.1
C6 -1.259 -0.827 0.791 -1.291 -0.802 0.836 -170.4 215.3 151.8 8.8
O7 -2.299 -1.654 1.220 -2.321 -1.652 1.216 32.9 -39.3 -20.2 -0.4
C8 -3.350 -1.072 1.799 -3.383 -1.053 1.783 40.0 238.1 24.1 1.4
F9 -3.948 -0.132 1.007 -3.956 -0.164 0.968 66.8 -44.8 35.1 -0.2
F10 -4.220 -1.959 2.063 -4.266 -1.984 2.079 -125.9 -155.0 44.9 5.2
F11 -3.062 -0.410 2.979 -3.061 -0.400 2.901 15.4 -61.6 -125.9 4.6
P12 0.921 -0.414 -2.209 0.901 -0.399 -2.161 -31.0 21.4 77.0 2.3
C13 2.369 0.726 -2.426 2.326 0.731 -2.396 -48.7 65.0 271.1 5.3
C14 -0.519 0.788 -2.440 -0.483 0.769 -2.440 168.5 -122.9 -72.8 4.2
H15 2.077 0.484 3.298 2.146 0.504 3.294 14.2 26.7 34.3 0.7
H16 1.722 -0.849 2.166 1.696 -0.898 2.170 -28.8 -210.8 -24.9 5.5
H17 1.460 2.130 1.765 1.372 2.138 1.692 -28.6 -75.7 -82.0 3.9
H18 1.898 -0.917 0.041 1.833 -0.905 -0.001 -108.0 59.4 -34.7 4.6
H19 -0.175 -2.398 -0.103 -0.230 -2.343 -0.086 3.9 117.0 54.1 3.6
H20 -1.508 0.247 1.107 -1.391 0.232 1.128 111.9 -155.5 -80.8 6.9
H21 2.225 1.679 -1.803 2.225 1.636 -1.799 23.1 -131.1 -77.9 2.7
H22 2.385 1.000 -3.433 2.389 0.999 -3.450 30.1 35.7 -161.5 1.4
H23 3.307 0.233 -2.113 3.249 0.217 -2.127 -46.8 20.9 -30.6 1.4
H24 -0.351 1.661 -1.888 -0.343 1.700 -1.895 17.4 124.5 80.3 2.2
H25 -0.563 1.018 -3.494 -0.546 0.980 -3.508 -11.6 4.0 -29.9 0.0
H26 -1.405 0.307 -2.135 -1.419 0.306 -2.133 -103.9 -51.4 29.2 0.8

Sum of the work: 94.6 kJ/mol. Energy above the relaxed shape: 96.2 kJ/mol

COC(=O)c1ccc(C#N)[nH]1

atom x y z x0 y0 z0 Fx Fy Fz work
C1 1.968 2.310 1.468 1.982 2.361 1.485 271.2 262.5 25.1 8.8
O2 0.812 1.741 0.985 0.820 1.715 0.946 -8.4 -109.2 -86.3 3.1
C3 1.039 0.553 0.466 1.049 0.498 0.451 309.5 -482.8 -49.8 15.2
O4 2.143 -0.184 0.469 2.127 -0.049 0.439 -421.9 408.8 26.8 30.6
C5 -0.151 -0.092 -0.090 -0.163 -0.118 -0.088 61.0 162.9 23.5 -2.5
C6 -1.449 0.332 -0.218 -1.478 0.301 -0.174 -61.5 77.7 119.4 2.3
C7 -2.153 -0.741 -0.715 -2.202 -0.732 -0.796 -241.5 -20.0 -157.2 12.2
C8 -1.279 -1.753 -1.062 -1.304 -1.750 -1.070 23.6 122.2 70.7 -0.4
C9 -1.529 -2.960 -1.732 -1.516 -3.009 -1.686 34.0 -12.1 47.5 1.6
N10 -1.720 -4.007 -2.181 -1.689 -4.041 -2.187 -12.7 -38.9 -40.7 0.6
N11 -0.058 -1.302 -0.628 -0.071 -1.361 -0.633 -26.7 -162.4 -78.9 5.2
H12 2.780 2.510 0.672 2.735 2.483 0.711 -131.8 -76.7 101.1 6.0
H13 1.698 3.306 1.829 1.637 3.323 1.842 -12.8 -20.2 -2.2 0.2
H14 2.400 1.777 2.311 2.395 1.771 2.298 -2.6 -31.7 -22.8 0.2
H15 -1.901 1.248 0.143 -1.855 1.245 0.178 36.4 -15.5 -10.4 0.7
H16 -3.224 -0.720 -0.977 -3.253 -0.754 -1.028 74.9 -18.0 28.9 -1.5
H17 0.786 -1.795 -0.729 0.788 -1.883 -0.690 109.4 -46.8 5.4 2.3

Sum of the work: 84.5 kJ/mol. Energy above the relaxed shape: 88.6 kJ/mol